# Calculated electron affinities of radicals (isolated molecules, 298.15 K, from a machine-learned potential, ±0.4 kcal/mol)

| radical | anion | electron affinity (kcal/mol) |
| --- | --- | --- |
| [SiH3][SiH2]C[S] | [SiH3][SiH2]C[S-] | 56.2 |
| [NH]S(=O)(=O)CCF | [NH-]S(=O)(=O)CCF | 80.8 |
| NS(=O)(=O)[CH]CF | NS(=O)(=O)[CH-]CF | 61.2 |